**Electron affinities of radicals (calculated, isolated molecules, 298.15 K, machine-learned potential, ±0.5 kcal/mol)**

radical,anion,electron affinity (kcal/mol)
COC(C[NH])=NCF,COC(C[NH-])=NCF,31.6